Torsional energies (computed, isolated molecules, the rest relaxed at each angle, atoms numbered as in the SMILES, hydrogens last, ±0.4 kJ/mol)

C#C[C@@H]1C=C1Oc1ccccc1

C5-O6-C7-C8 angle (degrees),torsional energy (kJ/mol)
-165,1
-150,0
-135,0
-120,2
-105,4
-90,6
-75,6
-60,4
-45,3
-30,2
-15,4
0,4
15,1
30,0
45,0
60,2
75,4
90,6
105,6
120,5
135,3
150,2
165,4
180,4

S=CCCl

S1-C2-C3-Cl4 angle (degrees),torsional energy (kJ/mol)
-165,3
-150,1
-135,0
-120,0
-105,2
-90,6
-75,11
-60,14
-45,13
-30,10
-15,7
0,5
15,7
30,10
45,13
60,14
75,11
90,6
105,2
120,0
135,0
150,1
165,3
180,4

COC1=CCCS1(=O)=O

C1-O2-C3-C4 angle (degrees),torsional energy (kJ/mol)
-165,4
-150,4
-135,5
-120,8
-105,10
-90,12
-75,14
-60,14
-45,11
-30,6
-15,1
0,0
15,1
30,6
45,11
60,14
75,14
90,12
105,10
120,8
135,5
150,4
165,4
180,5

C[C@@H](N)c1cccs1

C1-C2-C4-C5 angle (degrees),torsional energy (kJ/mol)
-165,5
-150,4
-135,2
-120,2
-105,2
-90,3
-75,3
-60,4
-45,3
-30,2
-15,2
0,2
15,3
30,3
45,3
60,3
75,2
90,1
105,1
120,0
135,0
150,1
165,3
180,5

COC(=O)[C@H]1C=C[C@@H](Cl)C=C1

C1-O2-C3-O4 angle (degrees),torsional energy (kJ/mol)
-165,44
-150,47
-135,52
-120,46
-105,50
-90,53
-75,46
-60,35
-45,23
-30,11
-15,3
0,0
15,4
30,13
45,25
60,38
75,49
90,55
105,56
120,52
135,46
150,42
165,40
180,41